## Conformers (computed, isolated molecules, atoms numbered as in the SMILES, hydrogens last, from a machine-learned potential, ±0.1 kcal/mol)

### COc1nnc([C@H](Sc2nn[nH]n2)B(O)O)c(N)c1Br

conformer: shape | relative energy (kcal/mol)
1: C1-O2-C3-N4 0°; N5-C6-C7-S8 81°; C6-C7-S8-C9 100°; C7-S8-C9-N10 -3°; C6-C7-B14-O15 -154°; hydrogen bond O16-H···N5 1.87 Å; hydrogen bond N18-H···N10 2.01 Å | 0.00
2: C1-O2-C3-N4 0°; N5-C6-C7-S8 -118°; C6-C7-S8-C9 54°; C7-S8-C9-N10 -92°; C6-C7-B14-O15 157° | 4.94
3: C1-O2-C3-N4 0°; N5-C6-C7-S8 -111°; C6-C7-S8-C9 53°; C7-S8-C9-N10 90°; C6-C7-B14-O15 -49° | 6.37
4: C1-O2-C3-N4 0°; N5-C6-C7-S8 24°; C6-C7-S8-C9 -77°; C7-S8-C9-N10 -14°; C6-C7-B14-O15 -17° | 6.42
5: C1-O2-C3-N4 1°; N5-C6-C7-S8 25°; C6-C7-S8-C9 -78°; C7-S8-C9-N10 -16°; C6-C7-B14-O15 170°; hydrogen bond N18-H···O16 2.26 Å | 8.13

### COc1nnc(C)[nH]1

1: C1-O2-C3-N4 1° | 0.00
2: C1-O2-C3-N4 0° | 1.09
3: C1-O2-C3-N4 -178° | 6.73